# Computed reaction energies (gas phase, 298.15 K, ±2 kJ/mol)

| reaction | type | heat of reaction (kJ/mol) |
| --- | --- | --- |
| Oc1ccns1 + ClCl ⇌ Oc1sncc1Cl + Cl | chlorination of the aromatic ring | -117.0 |
| Oc1ccns1 + O[N+](=O)[O-] ⇌ O=[N+]([O-])c1cc(O)sn1 + O | nitration of the aromatic ring with nitric acid | -111.1 |
| Oc1ccns1 + O[N+](=O)[O-] ⇌ O=[N+]([O-])c1cnsc1O + O | nitration of the aromatic ring with nitric acid | -138.3 |
| Oc1ccns1 + ClCl ⇌ Oc1cc(Cl)ns1 + Cl | chlorination of the aromatic ring | -122.7 |